## Computed conformers (gas phase, atoms numbered as in the SMILES, hydrogens last, ±0.004 eV)

### C[C@H]([C@H]1CCC[C@@H]1Cl)[C@H]1CCCO[C@H]1C

| conformer | shape | energy above the lowest (eV) |
| --- | --- | --- |
| 1 | C1-C2-C3-C4 -68°; C1-C2-C9-C10 -179°; C2 on C9 equatorial; C15 on C14 axial | 0.000 |
| 2 | C1-C2-C3-C4 51°; C1-C2-C9-C10 -86°; C2 on C9 axial; C15 on C14 equatorial | 0.108 |
| 3 | C1-C2-C3-C4 149°; C1-C2-C9-C10 -177°; C2 on C9 equatorial; C15 on C14 axial | 0.119 |
| 4 | C1-C2-C3-C4 25°; C1-C2-C9-C10 -180°; C2 on C9 equatorial; C15 on C14 axial | 0.121 |

### C[C@H]([C@H]1CCC[C@@H]1Cl)[C@H]1CCCO[C@@H]1C

| conformer | shape | energy above the lowest (eV) |
| --- | --- | --- |
| 1 | C1-C2-C3-C4 -62°; C1-C2-C9-C10 54°; C2 on C9 equatorial; C15 on C14 equatorial | 0.000 |
| 2 | C1-C2-C3-C4 63°; C1-C2-C9-C10 -84°; C2 on C9 equatorial; C15 on C14 equatorial | 0.084 |
| 3 | C1-C2-C3-C4 64°; C1-C2-C9-C10 69°; C2 on C9 equatorial; C15 on C14 equatorial | 0.115 |
| 4 | C1-C2-C3-C4 -63°; C1-C2-C9-C10 171°; C2 on C9 axial; C15 on C14 axial | 0.122 |
| 5 | C1-C2-C3-C4 -60°; C1-C2-C9-C10 -96°; C2 on C9 equatorial; C15 on C14 equatorial | 0.148 |